**Calculated bonds broken and formed (gas phase, 298.15 K, bond dissociation enthalpies in kJ/mol, from a machine-learned potential, ±1.9 kJ/mol)**

NC1CCCCC1N + [H][H] (hydrogen) -> N (ammonia) + NC1CCCCC1 (aminocyclohexane): ΔH -61.7 kJ/mol
  broken: N-C in NC1CCCCC1N 369.1, H-H in [H][H] (hydrogen) 435.4
  formed: N-H in N (ammonia) 448.6, C-H in NC1CCCCC1 (aminocyclohexane) 417.6